Bond lengths and angles, computed (isolated molecules, atoms numbered as in the SMILES, hydrogens last)

CN([C@H]1CC[C@H]([P@](C)CC(F)(F)F)[C@@H](B(O)O)C1)[C@H]1C[C@@H](O)O1:

{"bond": "C1-N2", "length_angstrom": 1.458}
{"bond": "N2-C3", "length_angstrom": 1.474}
{"bond": "C3-C4", "length_angstrom": 1.519}
{"bond": "C4-C5", "length_angstrom": 1.524}
{"bond": "C5-C6", "length_angstrom": 1.532}
{"bond": "C6-P7", "length_angstrom": 1.856}
{"bond": "P7-C8", "length_angstrom": 1.830}
{"bond": "P7-C9", "length_angstrom": 1.852}
{"bond": "C9-C10", "length_angstrom": 1.503}
{"bond": "C10-F11", "length_angstrom": 1.336}
{"bond": "C10-F12", "length_angstrom": 1.340}
{"bond": "C10-F13", "length_angstrom": 1.343}
{"bond": "C6-C14", "length_angstrom": 1.547}
{"bond": "C14-B15", "length_angstrom": 1.599}
{"bond": "B15-O16", "length_angstrom": 1.359}
{"bond": "B15-O17", "length_angstrom": 1.367}
{"bond": "C14-C18", "length_angstrom": 1.541}
{"bond": "N2-C19", "length_angstrom": 1.452}
{"bond": "C19-C20", "length_angstrom": 1.531}
{"bond": "C20-C21", "length_angstrom": 1.535}
{"bond": "C21-O22", "length_angstrom": 1.383}
{"bond": "C21-O23", "length_angstrom": 1.443}
{"bond": "C18-C3", "length_angstrom": 1.526}
{"bond": "O23-C19", "length_angstrom": 1.435}

{"angle": "C1-N2-C3", "value_degrees": 113.9}
{"angle": "C1-N2-C19", "value_degrees": 109.5}
{"angle": "C3-N2-C19", "value_degrees": 111.8}
{"angle": "N2-C3-C4", "value_degrees": 111.0}
{"angle": "N2-C3-C18", "value_degrees": 115.3}
{"angle": "C4-C3-C18", "value_degrees": 109.7}
{"angle": "C3-C4-C5", "value_degrees": 109.6}
{"angle": "C4-C5-C6", "value_degrees": 112.5}
{"angle": "C5-C6-P7", "value_degrees": 113.8}
{"angle": "C5-C6-C14", "value_degrees": 111.6}
{"angle": "P7-C6-C14", "value_degrees": 112.2}
{"angle": "C6-P7-C8", "value_degrees": 102.7}
{"angle": "C6-P7-C9", "value_degrees": 100.9}
{"angle": "C8-P7-C9", "value_degrees": 101.1}

CN([C@H]1CC[C@H]([P@](C)CC(F)(F)F)[C@@H](B(O)O)C1)[C@@H]1C[C@H](O)O1:

{"bond": "C1-N2", "length_angstrom": 1.461}
{"bond": "N2-C3", "length_angstrom": 1.478}
{"bond": "C3-C4", "length_angstrom": 1.526}
{"bond": "C4-C5", "length_angstrom": 1.524}
{"bond": "C5-C6", "length_angstrom": 1.529}
{"bond": "C6-P7", "length_angstrom": 1.856}
{"bond": "P7-C8", "length_angstrom": 1.839}
{"bond": "P7-C9", "length_angstrom": 1.857}
{"bond": "C9-C10", "length_angstrom": 1.505}
{"bond": "C10-F11", "length_angstrom": 1.344}
{"bond": "C10-F12", "length_angstrom": 1.339}
{"bond": "C10-F13", "length_angstrom": 1.340}
{"bond": "C6-C14", "length_angstrom": 1.543}
{"bond": "C14-B15", "length_angstrom": 1.581}
{"bond": "B15-O16", "length_angstrom": 1.361}
{"bond": "B15-O17", "length_angstrom": 1.368}
{"bond": "C14-C18", "length_angstrom": 1.542}
{"bond": "N2-C19", "length_angstrom": 1.419}
{"bond": "C19-C20", "length_angstrom": 1.533}
{"bond": "C20-C21", "length_angstrom": 1.521}
{"bond": "C21-O22", "length_angstrom": 1.394}
{"bond": "C21-O23", "length_angstrom": 1.429}
{"bond": "C18-C3", "length_angstrom": 1.524}
{"bond": "O23-C19", "length_angstrom": 1.476}

{"angle": "C1-N2-C3", "value_degrees": 114.0}
{"angle": "C1-N2-C19", "value_degrees": 112.5}
{"angle": "C3-N2-C19", "value_degrees": 112.0}
{"angle": "N2-C3-C4", "value_degrees": 110.5}
{"angle": "N2-C3-C18", "value_degrees": 111.8}
{"angle": "C4-C3-C18", "value_degrees": 107.9}
{"angle": "C3-C4-C5", "value_degrees": 112.0}
{"angle": "C4-C5-C6", "value_degrees": 112.0}
{"angle": "C5-C6-P7", "value_degrees": 109.9}
{"angle": "C5-C6-C14", "value_degrees": 109.6}
{"angle": "P7-C6-C14", "value_degrees": 109.1}
{"angle": "C6-P7-C8", "value_degrees": 102.8}
{"angle": "C6-P7-C9", "value_degrees": 103.7}
{"angle": "C8-P7-C9", "value_degrees": 101.0}

COC(=O)C(C(=O)OC)c1ccccc1:

{"bond": "C1-O2", "length_angstrom": 1.434}
{"bond": "O2-C3", "length_angstrom": 1.337}
{"bond": "C3=O4", "length_angstrom": 1.203}
{"bond": "C3-C5", "length_angstrom": 1.518}
{"bond": "C5-C6", "length_angstrom": 1.520}
{"bond": "C6=O7", "length_angstrom": 1.199}
{"bond": "C6-O8", "length_angstrom": 1.341}
{"bond": "O8-C9", "length_angstrom": 1.433}
{"bond": "C5-C10", "length_angstrom": 1.510}
{"bond": "C10:C11", "length_angstrom": 1.392}
{"bond": "C11:C12", "length_angstrom": 1.391}
{"bond": "C12:C13", "length_angstrom": 1.389}
{"bond": "C13:C14", "length_angstrom": 1.392}
{"bond": "C14:C15", "length_angstrom": 1.389}
{"bond": "C15:C10", "length_angstrom": 1.395}

{"angle": "C1-O2-C3", "value_degrees": 114.3}
{"angle": "O2-C3-O4", "value_degrees": 124.4}
{"angle": "O2-C3-C5", "value_degrees": 110.9}
{"angle": "O4-C3-C5", "value_degrees": 124.7}
{"angle": "C3-C5-C6", "value_degrees": 108.0}
{"angle": "C3-C5-C10", "value_degrees": 109.6}
{"angle": "C6-C5-C10", "value_degrees": 113.5}
{"angle": "C5-C6-O7", "value_degrees": 126.3}
{"angle": "C5-C6-O8", "value_degrees": 109.4}
{"angle": "O7-C6-O8", "value_degrees": 124.2}
{"angle": "C6-O8-C9", "value_degrees": 114.3}
{"angle": "C5-C10-C11", "value_degrees": 119.8}
{"angle": "C5-C10-C15", "value_degrees": 120.7}
{"angle": "C11-C10-C15", "value_degrees": 119.5}

CO[C@H]1[C@H]([C@H](SC)C(=O)c2oncc2C(N)=O)CCCC[C@@H]1SC:

{"bond": "C1-O2", "length_angstrom": 1.417}
{"bond": "O2-C3", "length_angstrom": 1.419}
{"bond": "C3-C4", "length_angstrom": 1.542}
{"bond": "C4-C5", "length_angstrom": 1.535}
{"bond": "C5-S6", "length_angstrom": 1.826}
{"bond": "S6-C7", "length_angstrom": 1.802}
{"bond": "C5-C8", "length_angstrom": 1.511}
{"bond": "C8=O9", "length_angstrom": 1.222}
{"bond": "C8-C10", "length_angstrom": 1.488}
{"bond": "C10:O11", "length_angstrom": 1.344}
{"bond": "O11:N12", "length_angstrom": 1.391}
{"bond": "N12:C13", "length_angstrom": 1.303}
{"bond": "C13:C14", "length_angstrom": 1.422}
{"bond": "C14-C15", "length_angstrom": 1.491}
{"bond": "C15-N16", "length_angstrom": 1.345}
{"bond": "C15=O17", "length_angstrom": 1.221}
{"bond": "C4-C18", "length_angstrom": 1.530}
{"bond": "C18-C19", "length_angstrom": 1.528}
{"bond": "C19-C20", "length_angstrom": 1.528}
{"bond": "C20-C21", "length_angstrom": 1.530}
{"bond": "C21-C22", "length_angstrom": 1.532}
{"bond": "C22-S23", "length_angstrom": 1.811}
{"bond": "S23-C24", "length_angstrom": 1.803}
{"bond": "C22-C3", "length_angstrom": 1.547}
{"bond": "C14:C10", "length_angstrom": 1.370}

{"angle": "C1-O2-C3", "value_degrees": 114.4}
{"angle": "O2-C3-C4", "value_degrees": 108.0}
{"angle": "O2-C3-C22", "value_degrees": 111.9}
{"angle": "C4-C3-C22", "value_degrees": 110.0}
{"angle": "C3-C4-C5", "value_degrees": 110.0}
{"angle": "C3-C4-C18", "value_degrees": 112.4}
{"angle": "C5-C4-C18", "value_degrees": 109.3}
{"angle": "C4-C5-S6", "value_degrees": 111.6}
{"angle": "C4-C5-C8", "value_degrees": 118.8}
{"angle": "S6-C5-C8", "value_degrees": 104.0}
{"angle": "C5-S6-C7", "value_degrees": 99.3}
{"angle": "C5-C8-O9", "value_degrees": 119.2}
{"angle": "C5-C8-C10", "value_degrees": 120.6}
{"angle": "O9-C8-C10", "value_degrees": 119.7}

CO[C@H]1[C@H]([C@@H](SC)C(=O)c2oncc2C(N)=O)CCCC[C@H]1SC:

{"bond": "C1-O2", "length_angstrom": 1.412}
{"bond": "O2-C3", "length_angstrom": 1.423}
{"bond": "C3-C4", "length_angstrom": 1.533}
{"bond": "C4-C5", "length_angstrom": 1.547}
{"bond": "C5-S6", "length_angstrom": 1.805}
{"bond": "S6-C7", "length_angstrom": 1.801}
{"bond": "C5-C8", "length_angstrom": 1.521}
{"bond": "C8=O9", "length_angstrom": 1.214}
{"bond": "C8-C10", "length_angstrom": 1.491}
{"bond": "C10:O11", "length_angstrom": 1.345}
{"bond": "O11:N12", "length_angstrom": 1.394}
{"bond": "N12:C13", "length_angstrom": 1.303}
{"bond": "C13:C14", "length_angstrom": 1.421}
{"bond": "C14-C15", "length_angstrom": 1.484}
{"bond": "C15-N16", "length_angstrom": 1.350}
{"bond": "C15=O17", "length_angstrom": 1.220}
{"bond": "C4-C18", "length_angstrom": 1.541}
{"bond": "C18-C19", "length_angstrom": 1.525}
{"bond": "C19-C20", "length_angstrom": 1.527}
{"bond": "C20-C21", "length_angstrom": 1.524}
{"bond": "C21-C22", "length_angstrom": 1.526}
{"bond": "C22-S23", "length_angstrom": 1.825}
{"bond": "S23-C24", "length_angstrom": 1.804}
{"bond": "C22-C3", "length_angstrom": 1.539}
{"bond": "C14:C10", "length_angstrom": 1.364}

{"angle": "C1-O2-C3", "value_degrees": 114.4}
{"angle": "O2-C3-C4", "value_degrees": 105.8}
{"angle": "O2-C3-C22", "value_degrees": 107.9}
{"angle": "C4-C3-C22", "value_degrees": 114.7}
{"angle": "C3-C4-C5", "value_degrees": 111.1}
{"angle": "C3-C4-C18", "value_degrees": 116.9}
{"angle": "C5-C4-C18", "value_degrees": 108.7}
{"angle": "C4-C5-S6", "value_degrees": 110.9}
{"angle": "C4-C5-C8", "value_degrees": 113.5}
{"angle": "S6-C5-C8", "value_degrees": 111.9}
{"angle": "C5-S6-C7", "value_degrees": 100.2}
{"angle": "C5-C8-O9", "value_degrees": 124.3}
{"angle": "C5-C8-C10", "value_degrees": 116.1}
{"angle": "O9-C8-C10", "value_degrees": 119.4}